**Isomers, computed (gas phase, 298.15 K)**

**C6H6N2O3 (±0.009 eV)**

isomer: enthalpy above the lowest of these (eV)
CC(=O)O/C=N\C(=O)CC#N: 0.000
CC(=O)O/C=N/C(=O)CC#N: 0.048

**C16H19NO2 (±0.013 eV)**

O=C(N[C@H]1C[C@@H]2CC[C@@H]2C1)[C@H]1COc2ccccc21: 0.000
O=C(N[C@@H]1C[C@@H]2CC[C@@H]2C1)[C@H]1COc2ccccc21: 0.098
O=C(NC1C[C@H]2CC[C@@H]2C1)[C@@H]1COc2ccccc21: 0.907

**C14H21ClN4O3 (±0.014 eV)**

CO[C@H]1CCCC[C@H]1Nc1ncc(NO)c(Cl)c1NC(C)=O: 0.000
CO[C@H]1CCCC[C@@H]1Nc1ncc(NO)c(Cl)c1NC(C)=O: 0.019

**C12H19N3O (±0.03 eV)**

CC(C)[C@H]1CC[C@@H](NC(=O)c2c[nH]cn2)C1: 0.000
Cn1cnc(OC[C@H]2C[C@@H]3CCCC[C@@H]32)n1: 1.971

**C5H8ClNO2 (±0.008 eV)**

NC(=O)[C@H]1C[C@@H](Cl)CO1: 0.000
NC(=O)[C@H]1C[C@H](Cl)CO1: 0.012

**C12H11NOS (±0.011 eV)**

C=C[C@H](C#N)S/C=C/Oc1ccccc1: 0.000
C=C[C@H](C#N)S/C=C\Oc1ccccc1: 0.041

**C12H15PS (±0.01 eV)**

CP(C)[C@@H]1C=C[C@@H](c2cccs2)C=C1: 0.000
CP(C)[C@@H]1C=C[C@H](c2cccs2)C=C1: 0.001

**C2H7BrN2 (±0.011 eV)**

NC[C@H](N)Br: 0.000
NCNCBr: 0.318